Calculated enthalpies of homolysis of c1nsc2c1CCCN2 (isolated molecules, 298.15 K, ±2 kJ/mol)

bond: radicals formed | enthalpy of homolysis (kJ/mol)
N-H: c1nsc2c1CCC[N]2 + [H] | 350
C-H: [CH]1CCNc2sncc21 + [H] | 366
C-H: [CH]1CCc2cnsc2N1 + [H] | 382
C-H: [CH]1CNc2sncc2C1 + [H] | 419
C-H: [c]1nsc2c1CCCN2 + [H] | 457